# Conformers (calculated, isolated molecules, atoms numbered as in the SMILES, hydrogens last, ±0.1 kcal/mol)

## O=C=CCOC(F)(F)F

conformer: shape, relative energy (kcal/mol)
- 1: C2-C3-C4-O5 -101°; C3-C4-O5-C6 -173°; C4-O5-C6-F7 -178°, 0.00
- 2: C2-C3-C4-O5 102°; C3-C4-O5-C6 -179°; C4-O5-C6-F7 -179°, 0.03
- 3: C2-C3-C4-O5 98°; C3-C4-O5-C6 91°; C4-O5-C6-F7 66°, 0.11

12
O=C=CCOC(F)(F)F conformer 1, 0.00 kcal/mol
O 1.108 0.380 3.397
C 0.374 0.083 2.553
C -0.456 -0.281 1.596
C 0.028 -0.504 0.212
O -0.301 0.664 -0.584
C -0.043 0.537 -1.889
F -0.346 1.671 -2.491
F -0.753 -0.444 -2.463
F 1.246 0.260 -2.134
H -1.502 -0.349 1.850
H -0.461 -1.368 -0.232
H 1.106 -0.650 0.184

12
O=C=CCOC(F)(F)F conformer 2, 0.03 kcal/mol
O 2.962 -1.742 -0.940
C 2.285 -1.136 -0.223
C 1.530 -0.423 0.588
C 0.405 0.390 0.063
O -0.833 -0.321 0.319
C -1.932 0.294 -0.131
F -2.982 -0.442 0.178
F -2.099 1.512 0.403
F -1.916 0.466 -1.460
H 1.727 -0.504 1.645
H 0.355 1.350 0.570
H 0.499 0.555 -1.009

12
O=C=CCOC(F)(F)F conformer 3, 0.11 kcal/mol
O -1.039 3.319 0.838
C -0.973 2.167 0.745
C -0.917 0.856 0.623
C -0.421 0.233 -0.636
O 0.975 -0.155 -0.562
C 1.193 -1.404 -0.146
F 0.729 -2.321 -1.006
F 0.607 -1.670 1.031
F 2.493 -1.584 -0.014
H -1.177 0.267 1.487
H -1.012 -0.641 -0.897
H -0.458 0.934 -1.463

## C#CC(=N)CBr

- 1: C2-C3-C5-Br6 66°, 0.00
- 2: C2-C3-C5-Br6 69°, 2.41

10
C#CC(=N)CBr conformer 1, 0.00 kcal/mol
C 0.933 1.040 1.821
C 0.264 0.556 0.941
C -0.534 -0.010 -0.115
N -1.810 -0.070 -0.099
C 0.188 -0.541 -1.314
Br 1.256 -2.088 -0.822
H 1.517 1.460 2.601
H -2.171 0.335 0.763
H -0.530 -0.866 -2.057
H 0.886 0.185 -1.720

10
C#CC(=N)CBr conformer 2, 2.41 kcal/mol
C -2.309 0.305 -0.682
C -1.119 0.124 -0.627
C 0.300 -0.064 -0.477
N 1.008 -0.365 -1.496
C 0.844 0.137 0.910
Br 0.239 -1.286 2.088
H -3.358 0.452 -0.754
H 1.985 -0.469 -1.223
H 0.483 1.062 1.349
H 1.928 0.104 0.912

## C#CC(=N)CC(C)C

- 1: C2-C3-C5-C6 60°; C3-C5-C6-C7 -176°, 0.00
- 2: C2-C3-C5-C6 99°; C3-C5-C6-C7 -61°, 1.10
- 3: C2-C3-C5-C6 63°; C3-C5-C6-C7 61°, 1.53
- 4: C2-C3-C5-C6 86°; C3-C5-C6-C7 -61°, 1.67
- 5: C2-C3-C5-C6 99°; C3-C5-C6-C7 176°, 2.77

19
C#CC(=N)CC(C)C conformer 1, 0.00 kcal/mol
C -0.544 -3.211 -0.160
C -0.636 -2.175 0.454
C -0.739 -0.931 1.182
N -1.710 -0.670 1.973
C 0.356 0.070 0.961
C 0.486 0.516 -0.498
C 1.684 1.444 -0.649
C -0.790 1.192 -0.982
H -0.475 -4.126 -0.693
H -2.359 -1.456 2.002
H 0.147 0.928 1.602
H 1.301 -0.376 1.282
H 0.661 -0.376 -1.108
H 1.812 1.748 -1.687
H 1.544 2.347 -0.051
H 2.604 0.962 -0.319
H -0.690 1.507 -2.020
H -1.002 2.077 -0.378
H -1.651 0.529 -0.910

19
C#CC(=N)CC(C)C conformer 2, 1.10 kcal/mol
C -0.366 -2.339 -2.405
C 0.143 -1.935 -1.387
C 0.765 -1.450 -0.179
N 1.099 -2.222 0.786
C 1.003 0.031 -0.055
C -0.082 0.729 0.774
C -1.462 0.588 0.144
C 0.279 2.197 0.959
H -0.809 -2.704 -3.298
H 0.852 -3.186 0.569
H 1.967 0.166 0.435
H 1.051 0.485 -1.047
H -0.094 0.244 1.753
H -2.209 1.106 0.745
H -1.474 1.023 -0.857
H -1.765 -0.455 0.058
H -0.463 2.703 1.576
H 0.314 2.707 -0.006
H 1.252 2.309 1.435

19
C#CC(=N)CC(C)C conformer 3, 1.53 kcal/mol
C 0.239 -3.259 0.632
C 0.807 -2.198 0.558
C 1.424 -0.901 0.405
N 2.432 -0.619 1.139
C 0.779 0.003 -0.613
C -0.662 0.381 -0.254
C -0.718 1.131 1.071
C -1.272 1.211 -1.375
H -0.239 -4.204 0.720
H 2.751 0.325 0.921
H 1.383 0.910 -0.705
H 0.785 -0.503 -1.581
H -1.233 -0.545 -0.156
H -1.745 1.395 1.321
H -0.312 0.537 1.889
H -0.141 2.056 1.008
H -0.719 2.143 -1.508
H -1.253 0.671 -2.322
H -2.307 1.467 -1.151

19
C#CC(=N)CC(C)C conformer 4, 1.67 kcal/mol
C 1.419 2.647 1.066
C 1.093 1.873 0.199
C 0.722 0.954 -0.851
N 0.225 1.349 -1.963
C 0.945 -0.514 -0.609
C -0.217 -1.214 0.120
C -0.483 -0.630 1.502
C -1.485 -1.214 -0.723
H 1.702 3.333 1.827
H 0.129 2.364 -1.963
H 1.860 -0.641 -0.028
H 1.084 -0.979 -1.584
H 0.104 -2.251 0.250
H 0.423 -0.604 2.109
H -0.865 0.389 1.432
H -1.228 -1.227 2.026
H -2.275 -1.771 -0.220
H -1.313 -1.667 -1.699
H -1.841 -0.198 -0.892